Computed deprotonation enthalpies of COP(=O)(OC)OCCN (gas phase, 298.15 K, ±0.5 kcal/mol)

| ion formed | atom | deprotonation enthalpy (kcal/mol) |
| --- | --- | --- |
| COP(=O)(OC)OCC[NH-] | N | 384.2 |